## Conformers, computed (isolated molecules, atoms numbered as in the SMILES, hydrogens last, ±0.004 eV)

### N#C[C@H]1CC[C@H]2C[C@H](CCCc3ncnnc3Br)[C@@H]2C1

conformer: shape | ΔE (eV)
- 1: C7-C8-C9-C10 -175°; C8-C9-C10-C11 178°; C9-C10-C11-C12 -179°; C10-C11-C12-N13 94°; C2 on C3 axial; C7 on C6 equatorial; C8 on C19 equatorial | 0.000
- 2: C7-C8-C9-C10 76°; C8-C9-C10-C11 180°; C9-C10-C11-C12 -65°; C10-C11-C12-N13 -74°; C2 on C3 axial; C7 on C6 equatorial; C8 on C19 equatorial | 0.016
- 3: C7-C8-C9-C10 -177°; C8-C9-C10-C11 175°; C9-C10-C11-C12 61°; C10-C11-C12-N13 -100°; C2 on C3 axial; C7 on C6 equatorial; C8 on C19 equatorial | 0.017
- 4: C7-C8-C9-C10 72°; C8-C9-C10-C11 65°; C9-C10-C11-C12 179°; C10-C11-C12-N13 -94°; C2 on C3 axial; C7 on C6 equatorial; C8 on C19 equatorial | 0.017
- 5: C7-C8-C9-C10 -173°; C8-C9-C10-C11 -63°; C9-C10-C11-C12 -59°; C10-C11-C12-N13 99°; C2 on C3 axial; C7 on C6 equatorial; C8 on C19 equatorial | 0.027

### CC(C)(C)[C@H](O)[C@H]1OC[C@H](NN)[C@@H]1C(O)O

- 1: C1-C2-C5-O6 -55°; C2-C5-O6-H27 -83°; C2-C5-C7-O8 83°; C9-C10-N11-N12 175°; C10-N11-N12-H33 103°; hydrogen bond O6-H···O8 2.09 Å; hydrogen bond N12-H···O15 2.23 Å | 0.000
- 2: C1-C2-C5-O6 -178°; C2-C5-O6-H27 -84°; C2-C5-C7-O8 76°; C9-C10-N11-N12 168°; C10-N11-N12-H33 -78°; hydrogen bond O6-H···O8 2.16 Å | 0.108
- 3: C1-C2-C5-O6 59°; C2-C5-O6-H27 -157°; C2-C5-C7-O8 155°; C9-C10-N11-N12 160°; C10-N11-N12-H33 81°; hydrogen bond O6-H···O8 1.93 Å | 0.128
- 4: C1-C2-C5-O6 174°; C2-C5-O6-H27 -72°; C2-C5-C7-O8 52°; C9-C10-N11-N12 173°; C10-N11-N12-H33 95°; hydrogen bond N12-H···O16 2.27 Å; hydrogen bond O15-H···O6 1.96 Å | 0.150
- 5: C1-C2-C5-O6 -173°; C2-C5-O6-H27 -80°; C2-C5-C7-O8 84°; C9-C10-N11-N12 76°; C10-N11-N12-H33 32°; hydrogen bond O6-H···O8 2.09 Å; hydrogen bond N11-H···O16 2.14 Å | 0.206

### CC(C)(C)[C@H](O)[C@H]1OC[C@@H](NN)[C@@H]1C(O)O

- 1: C1-C2-C5-O6 -63°; C2-C5-O6-H27 -114°; C2-C5-C7-O8 63°; C9-C10-N11-N12 -179°; C10-N11-N12-H33 -150° | 0.000
- 2: C1-C2-C5-O6 -175°; C2-C5-O6-H27 -77°; C2-C5-C7-O8 82°; C9-C10-N11-N12 -169°; C10-N11-N12-H33 -159°; hydrogen bond O6-H···O8 2.18 Å | 0.051
- 3: C1-C2-C5-O6 67°; C2-C5-O6-H27 -75°; C2-C5-C7-O8 87°; C9-C10-N11-N12 -64°; C10-N11-N12-H33 36°; hydrogen bond N11-H···O6 2.15 Å | 0.114
- 4: C1-C2-C5-O6 -176°; C2-C5-O6-H27 -87°; C2-C5-C7-O8 79°; C9-C10-N11-N12 -72°; C10-N11-N12-H33 -34°; hydrogen bond O6-H···O8 2.11 Å; hydrogen bond N11-H···O16 2.26 Å | 0.115
- 5: C1-C2-C5-O6 178°; C2-C5-O6-H27 -115°; C2-C5-C7-O8 58°; C9-C10-N11-N12 63°; C10-N11-N12-H33 -75° | 0.156

### Nc1ccc(C[C@H](N)O)cc1

- 1: H12-N1-C2-C3 -27°; C4-C5-C6-C7 -90°; C5-C6-C7-N8 64°; C6-C7-N8-H19 -59°; C6-C7-O9-H21 57° | 0.000
- 2: H12-N1-C2-C3 26°; C4-C5-C6-C7 -96°; C5-C6-C7-N8 180°; C6-C7-N8-H19 -63°; C6-C7-O9-H21 -52° | 0.020
- 3: H12-N1-C2-C3 -27°; C4-C5-C6-C7 -78°; C5-C6-C7-N8 -65°; C6-C7-N8-H19 169°; C6-C7-O9-H21 77° | 0.045
- 4: H12-N1-C2-C3 -156°; C4-C5-C6-C7 -77°; C5-C6-C7-N8 -63°; C6-C7-N8-H19 73°; C6-C7-O9-H21 166° | 0.060
- 5: H12-N1-C2-C3 155°; C4-C5-C6-C7 80°; C5-C6-C7-N8 54°; C6-C7-N8-H19 -63°; C6-C7-O9-H21 177° | 0.067